# Calculated bonds broken and formed (isolated molecules, 298.15 K, bond dissociation enthalpies in kJ/mol, from a machine-learned potential, ±2 kJ/mol)

Fc1ccc(C(F)(F)F)cc1 + chloromethane (CCl) -> fluoromethane (CF) + FC(F)(F)c1ccc(Cl)cc1
Broken: F-C in Fc1ccc(C(F)(F)F)cc1 529.7, C-Cl in chloromethane (CCl) 349.7
Formed: F-C in fluoromethane (CF) 461.5, C-Cl in FC(F)(F)c1ccc(Cl)cc1 404.6
ΔH = 879.4 - 866.1 = 13.3 kJ/mol